Enthalpies of homolysis, computed (gas phase, 298.15 K, from a machine-learned potential, ±0.5 kcal/mol):

**CC(C)=S**

{"bond": "C-C", "radicals_formed": "methyl radical ([CH3]) + C[C]=S", "enthalpy_of_homolysis_kcal_per_mol": 84.9}
{"bond": "C-H", "radicals_formed": "[CH2]C(C)=S + hydrogen atom ([H])", "enthalpy_of_homolysis_kcal_per_mol": 84.3}

**CC(C)C(=S)CC(=O)O**

{"bond": "C-C", "radicals_formed": "methyl radical ([CH3]) + C[CH]C(=S)CC(=O)O", "enthalpy_of_homolysis_kcal_per_mol": 69.1}
{"bond": "C-C", "radicals_formed": "isopropyl radical (C[CH]C) + O=C(O)C[C]=S", "enthalpy_of_homolysis_kcal_per_mol": 84.6}
{"bond": "C-C", "radicals_formed": "CC(C)[C]=S + [CH2]C(=O)O", "enthalpy_of_homolysis_kcal_per_mol": 78.4}
{"bond": "C-C", "radicals_formed": "[CH2]C(=S)C(C)C + O=[C]O", "enthalpy_of_homolysis_kcal_per_mol": 72.6}
{"bond": "C-O", "radicals_formed": "CC(C)C(=S)C[C]=O + hydroxyl radical ([OH])", "enthalpy_of_homolysis_kcal_per_mol": 108.4}
{"bond": "C-H", "radicals_formed": "[CH2]C(C)C(=S)CC(=O)O + hydrogen atom ([H])", "enthalpy_of_homolysis_kcal_per_mol": 101.4}
{"bond": "C-H", "radicals_formed": "C[C](C)C(=S)CC(=O)O + hydrogen atom ([H])", "enthalpy_of_homolysis_kcal_per_mol": 78.4}
{"bond": "C-H", "radicals_formed": "CC(C)C(=S)[CH]C(=O)O + hydrogen atom ([H])", "enthalpy_of_homolysis_kcal_per_mol": 82.1}
{"bond": "O-H", "radicals_formed": "CC(C)C(=S)CC([O])=O + hydrogen atom ([H])", "enthalpy_of_homolysis_kcal_per_mol": 110.3}

**CC(C)C(=S)CCCl**

{"bond": "C-C", "radicals_formed": "methyl radical ([CH3]) + C[CH]C(=S)CCCl", "enthalpy_of_homolysis_kcal_per_mol": 68.4}
{"bond": "C-C", "radicals_formed": "isopropyl radical (C[CH]C) + S=[C]CCCl", "enthalpy_of_homolysis_kcal_per_mol": 81.6}
{"bond": "C-C", "radicals_formed": "CC(C)[C]=S + [CH2]CCl", "enthalpy_of_homolysis_kcal_per_mol": 82.6}
{"bond": "C-C", "radicals_formed": "[CH2]C(=S)C(C)C + [CH2]Cl", "enthalpy_of_homolysis_kcal_per_mol": 69.3}
{"bond": "C-Cl", "radicals_formed": "[CH2]CC(=S)C(C)C + chlorine atom ([Cl])", "enthalpy_of_homolysis_kcal_per_mol": 84.1}
{"bond": "C-H", "radicals_formed": "[CH2]C(C)C(=S)CCCl + hydrogen atom ([H])", "enthalpy_of_homolysis_kcal_per_mol": 101.5}
{"bond": "C-H", "radicals_formed": "C[C](C)C(=S)CCCl + hydrogen atom ([H])", "enthalpy_of_homolysis_kcal_per_mol": 76.8}
{"bond": "C-H", "radicals_formed": "CC(C)C(=S)[CH]CCl + hydrogen atom ([H])", "enthalpy_of_homolysis_kcal_per_mol": 82.2}
{"bond": "C-H", "radicals_formed": "CC(C)C(=S)C[CH]Cl + hydrogen atom ([H])", "enthalpy_of_homolysis_kcal_per_mol": 97.0}